**Conformers (computed, isolated molecules, atoms numbered as in the SMILES, hydrogens last, from a machine-learned potential, ±0.004 eV)**

O=[N+]([O-])CNc1cccc(C2CC2)c1

conformer	shape	energy above the lowest (eV)
1	O1-N2-C4-N5 152°; N2-C4-N5-C6 -64°; C4-N5-C6-C7 168°; C9-C10-C11-C12 -58°	0.000
2	O1-N2-C4-N5 -154°; N2-C4-N5-C6 66°; C4-N5-C6-C7 -171°; C9-C10-C11-C12 -122°	0.010
3	O1-N2-C4-N5 154°; N2-C4-N5-C6 -65°; C4-N5-C6-C7 -14°; C9-C10-C11-C12 124°	0.012
4	O1-N2-C4-N5 -29°; N2-C4-N5-C6 -65°; C4-N5-C6-C7 -14°; C9-C10-C11-C12 -130°	0.013
5	O1-N2-C4-N5 -23°; N2-C4-N5-C6 -68°; C4-N5-C6-C7 -52°; C9-C10-C11-C12 58°	0.039

O=[N+]([O-])CNc1cccc(Cc2ccccc2)c1

conformer	shape	energy above the lowest (eV)
1	O1-N2-C4-N5 -151°; N2-C4-N5-C6 65°; C4-N5-C6-C7 -172°; C9-C10-C11-C12 -145°; C10-C11-C12-C13 -103°	0.000
2	O1-N2-C4-N5 -27°; N2-C4-N5-C6 -64°; C4-N5-C6-C7 167°; C9-C10-C11-C12 -159°; C10-C11-C12-C13 -110°	0.001
3	O1-N2-C4-N5 -153°; N2-C4-N5-C6 66°; C4-N5-C6-C7 -171°; C9-C10-C11-C12 -123°; C10-C11-C12-C13 -112°	0.006
4	O1-N2-C4-N5 154°; N2-C4-N5-C6 -66°; C4-N5-C6-C7 -11°; C9-C10-C11-C12 125°; C10-C11-C12-C13 -59°	0.025
5	O1-N2-C4-N5 153°; N2-C4-N5-C6 -65°; C4-N5-C6-C7 169°; C9-C10-C11-C12 -34°; C10-C11-C12-C13 109°	0.029

O=[N+]([O-])CNc1cccc(O)c1

conformer	shape	energy above the lowest (eV)
1	O1-N2-C4-N5 153°; N2-C4-N5-C6 -66°; C4-N5-C6-C7 -12°; C9-C10-O11-H19 0°	0.000
2	O1-N2-C4-N5 -155°; N2-C4-N5-C6 67°; C4-N5-C6-C7 -170°; C9-C10-O11-H19 1°	0.002
3	O1-N2-C4-N5 150°; N2-C4-N5-C6 -66°; C4-N5-C6-C7 171°; C9-C10-O11-H19 -177°	0.012

O=[N+]([O-])CNc1cccc([N+](=O)[O-])c1

conformer	shape	energy above the lowest (eV)
1	O1-N2-C4-N5 155°; N2-C4-N5-C6 -66°; C4-N5-C6-C7 -11°; C9-C10-N11-O12 0°	0.000
2	O1-N2-C4-N5 -22°; N2-C4-N5-C6 -66°; C4-N5-C6-C7 166°; C9-C10-N11-O12 -2°	0.006
3	O1-N2-C4-N5 23°; N2-C4-N5-C6 -170°; C4-N5-C6-C7 166°; C9-C10-N11-O12 -179°	0.167

O=[N+]([O-])c1cccc(NCBr)c1

conformer	shape	energy above the lowest (eV)
1	O1-N2-C4-C5 -180°; C7-C8-N9-C10 -10°; C8-N9-C10-Br11 -68°	0.000
2	O1-N2-C4-C5 179°; C7-C8-N9-C10 170°; C8-N9-C10-Br11 -68°	0.004
3	O1-N2-C4-C5 0°; C7-C8-N9-C10 -167°; C8-N9-C10-Br11 176°	0.240

O=[N+]([O-])c1cccc(NCCO)c1

conformer	shape	energy above the lowest (eV)
1	O1-N2-C4-C5 -179°; C7-C8-N9-C10 162°; C8-N9-C10-C11 -176°; N9-C10-C11-O12 58°; C10-C11-O12-H22 -176°	0.000
2	O1-N2-C4-C5 -180°; C7-C8-N9-C10 164°; C8-N9-C10-C11 -173°; N9-C10-C11-O12 56°; C10-C11-O12-H22 72°	0.006
3	O1-N2-C4-C5 1°; C7-C8-N9-C10 -19°; C8-N9-C10-C11 -176°; N9-C10-C11-O12 59°; C10-C11-O12-H22 -174°	0.016
4	O1-N2-C4-C5 179°; C7-C8-N9-C10 -19°; C8-N9-C10-C11 -172°; N9-C10-C11-O12 56°; C10-C11-O12-H22 72°	0.027
5	O1-N2-C4-C5 178°; C7-C8-N9-C10 -167°; C8-N9-C10-C11 -89°; N9-C10-C11-O12 -59°; C10-C11-O12-H22 55°	0.032